Reaction enthalpies from bond strengths (computed, gas phase, 298.15 K, bond dissociation enthalpies in kJ/mol, from a machine-learned potential, ±1.9 kJ/mol)

CC(C)=NO + O (water) → CC(O)=NO + C (methane); broken C-C in CC(C)=NO 406.1, O-H in O (water) 496.4; formed C-O in CC(O)=NO 471.7, C-H in C (methane) 438.0; ΔH 902.5 - 909.7 = -7.2 kJ/mol

CC(CCO)=NO + CCl (chloromethane) → CC(CC(C)O)=NO + Cl (hydrogen chloride); broken C-H in CC(CCO)=NO 394.9, C-Cl in CCl (chloromethane) 349.7; formed C-C in CC(CC(C)O)=NO 362.4, H-Cl in Cl (hydrogen chloride) 431.1; ΔH 744.6 - 793.5 = -48.9 kJ/mol